**Conformers (calculated, gas phase, atoms numbered as in the SMILES, hydrogens last, ±0.4 kJ/mol)**

Cc1nnn([Si](C)(C)CC(F)F)n1:

conformer,shape,ΔE (kJ/mol)
1,N4-N5-Si6-C7 126°; N5-Si6-C9-C10 -64°; Si6-C9-C10-F11 -58°,0.00
2,N4-N5-Si6-C7 118°; N5-Si6-C9-C10 -179°; Si6-C9-C10-F11 59°,1.95
3,N4-N5-Si6-C7 51°; N5-Si6-C9-C10 -59°; Si6-C9-C10-F11 -58°,2.12
4,N4-N5-Si6-C7 135°; N5-Si6-C9-C10 -158°; Si6-C9-C10-F11 -51°,3.89
5,N4-N5-Si6-C7 61°; N5-Si6-C9-C10 180°; Si6-C9-C10-F11 59°,4.05

CC(C)(C)[C@@](N)(C#N)CC=O:

conformer,shape,ΔE (kJ/mol)
1,C1-C2-C5-N6 -56°; C2-C5-N6-H21 178°; C2-C5-C9-C10 -179°; C5-C9-C10-O11 -8°; hydrogen bond N6-H···O11 2.15 Å,0.00
2,C1-C2-C5-N6 -54°; C2-C5-N6-H21 66°; C2-C5-C9-C10 -67°; C5-C9-C10-O11 139°,9.02
3,C1-C2-C5-N6 178°; C2-C5-N6-H21 -70°; C2-C5-C9-C10 179°; C5-C9-C10-O11 -3°; hydrogen bond N6-H···O11 2.23 Å,11.18
4,C1-C2-C5-N6 -172°; C2-C5-N6-H21 -172°; C2-C5-C9-C10 92°; C5-C9-C10-O11 108°,13.38
5,C1-C2-C5-N6 -55°; C2-C5-N6-H21 -64°; C2-C5-C9-C10 -67°; C5-C9-C10-O11 138°,16.51

CO[C@@](C)(O)CO:

conformer,shape,ΔE (kJ/mol)
1,C1-O2-C3-C4 -62°; O2-C3-O5-H14 74°; O2-C3-C6-O7 -63°; C3-C6-O7-H17 60°; hydrogen bond O5-H···O7 2.23 Å,0.00
2,C1-O2-C3-C4 -52°; O2-C3-O5-H14 58°; O2-C3-C6-O7 58°; C3-C6-O7-H17 -52°,7.79
3,C1-O2-C3-C4 -176°; O2-C3-O5-H14 -72°; O2-C3-C6-O7 51°; C3-C6-O7-H17 -38°; hydrogen bond O7-H···O2 2.24 Å,11.41
4,C1-O2-C3-C4 -179°; O2-C3-O5-H14 -71°; O2-C3-C6-O7 179°; C3-C6-O7-H17 55°,12.69
5,C1-O2-C3-C4 -61°; O2-C3-O5-H14 72°; O2-C3-C6-O7 -70°; C3-C6-O7-H17 -166°; hydrogen bond O5-H···O7 2.11 Å,15.46

CO[C@@]1(N(C)C)CCN([C@@H](C)CB(O)O)[C@H](N)[C@@H]1C#N:

conformer,shape,ΔE (kJ/mol)
1,C1-O2-C3-N4 -62°; O2-C3-N4-C5 -67°; C8-N9-C10-C11 -67°; N9-C10-C12-B13 165°; C10-C12-B13-O14 -46°; O2 on C3 axial; N4 on C3 equatorial; C10 on N9 equatorial; N17 on C16 equatorial; C19 on C18 axial,0.00
2,C1-O2-C3-N4 -63°; O2-C3-N4-C5 -67°; C8-N9-C10-C11 -67°; N9-C10-C12-B13 169°; C10-C12-B13-O14 154°; O2 on C3 axial; N4 on C3 equatorial; C10 on N9 equatorial; N17 on C16 equatorial; C19 on C18 axial,5.13

CC#C[C@@H]1C[C@@H]1S:

conformer,shape,ΔE (kJ/mol)
1,C5-C6-S7-H15 -134°,0.00
2,C5-C6-S7-H15 -131°,0.05
3,C5-C6-S7-H15 79°,2.11

COc1ccc2ccc(CO)nc2c1:

conformer,shape,ΔE (kJ/mol)
1,C1-O2-C3-C4 -180°; C8-C9-C10-O11 180°; C9-C10-O11-H24 0°; hydrogen bond O11-H···N12 1.97 Å,0.00
2,C1-O2-C3-C4 0°; C8-C9-C10-O11 -180°; C9-C10-O11-H24 -1°; hydrogen bond O11-H···N12 1.97 Å,8.67